## Tautomers (calculated, gas phase, 298.15 K, from a machine-learned potential, ±1.5 kJ/mol)

tautomer A: tautomer B, ΔH (A to B) (kJ/mol), ΔG (A to B) (kJ/mol), B at equilibrium (%)
- C=C(O)CSCN: CC(=O)CSCN, -43.7, -47.0, >99
- CC(O)=CSCN: CC(=O)CSCN, -20.7, -22.5, >99
- Cc1cn[nH]n1: Cc1cnn[nH]1, 15.5, 16.2, <1
- Cc1c[nH]nn1: Cc1cnn[nH]1, 1.0, 1.4, 36
- C=CC1=NCC(S)=CN1: CCc1ncc(S)cn1, -103.7, -106.1, >99
- C=CC1=NC=C(S)CN1: CCc1ncc(S)cn1, -105.2, -106.9, >99
- CCC1=NCC(=S)C=N1: CCc1ncc(S)cn1, -108.3, -111.6, >99
- C=CC1=NCC(=S)CN1: CCc1ncc(S)cn1, -124.7, -128.7, >99
- CC(O)=CC1OCOO1: CC(=O)CC1OCOO1, -30.4, -34.0, >99
- C=C(O)CC1OCOO1: CC(=O)CC1OCOO1, -44.2, -47.9, >99
- CCC1=C(O)NC1CO: CCC1C(=O)NC1CO, -126.6, -124.7, >99
- CCC1C(O)=NC1CO: CCC1C(=O)NC1CO, -61.2, -61.5, >99
- N=C1CC=C(Cl)O1: Nc1ccc(Cl)o1, -10.1, -11.6, >99
- C=CCCCC=[N+]([O-])O: C=CCCCC[N+](=O)[O-], -49.6, -46.9, >99
- CC1CC=C(O)N1: CC1CCC(=O)N1, -112.6, -113.1, >99
- CC1CCC(O)=N1: CC1CCC(=O)N1, -48.1, -48.5, >99
- C=C(O)CS(C)=O: CC(=O)CS(C)=O, -33.5, -37.1, >99
- CC(O)=CS(C)=O: CC(=O)CS(C)=O, -15.8, -18.0, >99
- N=CC(O)OCO: NCC(=O)OCO, -90.5, -93.4, >99
- NC=C(O)OCO: NCC(=O)OCO, -110.2, -111.2, >99
- C=CCC(=O)CC(C)C: CC=CC(=O)CC(C)C, -17.0, -16.8, >99
- C=CC=C(O)CC(C)C: CC=CC(=O)CC(C)C, -40.9, -41.3, >99
- C=CCC(O)=CC(C)C: CC=CC(=O)CC(C)C, -60.3, -60.2, >99
- CC=CC(O)=CC(C)C: CC=CC(=O)CC(C)C, -42.8, -41.0, >99
- CC(=O)NCC#CO: CC(=O)NCC=C=O, -132.0, -127.7, >99
- CC(O)=NCC=C=O: CC(=O)NCC=C=O, -55.9, -58.1, >99
- C=C(O)NCC=C=O: CC(=O)NCC=C=O, -102.1, -106.5, >99
- CC(O)=NCC#CO: CC(=O)NCC=C=O, -186.5, -184.1, >99